**Electron affinities of radicals (calculated, isolated molecules, 298.15 K, ±2 kJ/mol)**

{"radical": "CSC1=CC[CH]S1(=O)=O", "anion": "CSC1=CC[CH-]S1(=O)=O", "electron_affinity_kj_per_mol": 195}